Electron affinities of radicals (calculated, isolated molecules, 298.15 K, ±0.5 kcal/mol)

radical: anion, electron affinity (kcal/mol)
CN1CCN(C([NH])=O)CC1: CN1CCN(C([NH-])=O)CC1, 61.6